Isomers (computed, gas phase, 298.15 K)

**C11H16SSi (±0.6 kcal/mol)**

isomer                               enthalpy above the lowest of these (kcal/mol)
C=C[C@@H]([SiH3])C[C@H](C=C)c1cccs1  53.9
C[Si](C)(C)CC=C=Cc1cccs1             28.7
C=C(/C=C/c1cccs1)[Si](C)(C)C         16.0
C[Si](C)(C)/C=C/C=C/c1cccs1          12.8
C[Si](C)(C)/C=C/c1cccc(S)c1          0.0

**C8H15ClO3 (±0.5 kcal/mol)**

isomer                    enthalpy above the lowest of these (kcal/mol)
COCO[C@@H]1OCCCC[C@H]1Cl  32.6
CC(C)(C)COC(=O)OCCCl      0.0

**C12H13F (±0.2 kcal/mol)**

isomer                  enthalpy above the lowest of these (kcal/mol)
Fc1ccc(/C=C\CC2CC2)cc1  1.9
Fc1ccc(/C=C/CC2CC2)cc1  0.0

**C12H16N2O4 (±0.3 kcal/mol)**

isomer                                             enthalpy above the lowest of these (kcal/mol)
O=C[C@@H]1CC[C@@]2(C#C[N+](=O)[O-])CCCCN[C@H]2O1   1.7
O=C[C@@H]1CC[C@]2(C#C[N+](=O)[O-])CCCCN[C@H]2O1    1.3
O=C[C@@H]1CC[C@@]2(C#C[N+](=O)[O-])CCCCN[C@@H]2O1  0.4
O=C[C@@H]1CC[C@]2(C#C[N+](=O)[O-])CCCCN[C@@H]2O1   0.0

**C6H10N2O2 (±0.2 kcal/mol)**

isomer               enthalpy above the lowest of these (kcal/mol)
CC(=O)CC(=O)/N=C\CN  0.9
CC(=O)CC(=O)/N=C/CN  0.0

**C9H13N5O4 (±0.3 kcal/mol)**

isomer                                     enthalpy above the lowest of these (kcal/mol)
C#CON[C@@H](O)CO[C@@H](NC(C)=O)c1ncn[nH]1  2.0
C#CON[C@@H](O)CO[C@H](NC(C)=O)c1ncn[nH]1   0.0

**C10H10N2O4 (±0.7 kcal/mol)**

isomer                               enthalpy above the lowest of these (kcal/mol)
CC(=O)Nc1cccc(C(=O)C[N+](=O)[O-])c1  1.8
CC(=O)NCC(=O)c1cccc([N+](=O)[O-])c1  0.0

**C10H11NO3 (±0.2 kcal/mol)**

isomer                        enthalpy above the lowest of these (kcal/mol)
O/N=C(\COc1ccccc1)[C@@H]1CO1  1.2
O/N=C(/COc1ccccc1)[C@@H]1CO1  0.0